Computed reaction enthalpies from bond strengths (isolated molecules, 298.15 K, bond dissociation enthalpies in kcal/mol, from a machine-learned potential, ±0.6 kcal/mol):

COC(=O)COC(=O)NCC(C)=O + F (hydrogen fluoride) → CC(=O)CNC(=O)OCF + COC=O (methyl formate)
Broken: C-C in COC(=O)COC(=O)NCC(C)=O 90.2, F-H in F (hydrogen fluoride) 136.3
Formed: C-F in CC(=O)CNC(=O)OCF 115.7, C-H in COC=O (methyl formate) 99.4
ΔH = 226.5 - 215.1 = 11.4 kcal/mol